Distorted molecules: calculated forces (eV/Å, ±0.009) and positions (Å); atoms in the order of the SMILES, hydrogens last

Nc1ccc(C[C@@H](Br)CC(=O)O)cc1

Energy above the relaxed shape: 0.565 eV

atom,Fx (eV/Å),Fy (eV/Å),Fz (eV/Å),x (Å),y (Å),z (Å)
N1,-0.131,0.508,0.141,1.593,3.499,1.885
C2,-0.455,-2.727,-1.378,1.453,2.246,1.365
C3,0.402,3.192,1.033,1.740,1.903,0.005
C4,-0.422,-1.642,-0.588,1.529,0.675,-0.522
C5,0.086,0.940,1.482,1.006,-0.370,0.252
C6,1.029,-1.022,-2.479,0.740,-1.701,-0.311
C7,2.354,-0.217,1.053,-0.467,-1.695,-1.330
Br8,-0.135,0.066,0.110,-0.584,-3.443,-2.191
C9,-2.445,0.783,-0.729,-1.686,-1.345,-0.594
C10,-0.521,-2.121,3.653,-2.813,-0.999,-1.602
O11,0.687,1.602,-3.131,-2.676,-0.539,-2.659
O12,-0.862,0.766,-1.362,-4.041,-1.353,-1.118
C13,0.615,0.721,-2.626,0.747,-0.099,1.628
C14,0.172,0.788,1.770,0.938,1.177,2.119
H15,0.375,0.404,-0.381,2.244,4.079,1.410
H16,-0.049,-0.051,0.368,1.742,3.535,2.872
H17,-0.082,-0.649,0.145,2.107,2.739,-0.617
H18,-0.059,0.189,0.364,1.763,0.475,-1.572
H19,-1.060,0.524,0.600,1.652,-2.084,-0.881
H20,-0.419,-0.471,0.494,0.589,-2.425,0.461
H21,-0.167,0.153,-0.058,-0.238,-1.016,-2.141
H22,0.261,-0.218,-0.076,-1.562,-0.431,0.002
H23,0.082,-0.073,0.075,-2.039,-2.137,0.059
H24,1.142,-0.596,1.456,-4.680,-1.068,-1.850
H25,-0.468,-0.796,0.841,0.406,-0.882,2.237
H26,0.070,-0.051,-0.775,0.739,1.348,3.198

Bond to hydrogen, length, relaxed length, force on H away from its neighbour:
N1–H15 0.993 1.006 0.664
N1–H16 0.999 1.006 0.354
C3–H17 1.105 1.083 -0.600
C4–H18 1.094 1.083 -0.396
C6–H19 1.142 1.091 -1.322
C6–H20 1.069 1.091 0.735
C7–H21 1.082 1.087 0.104
C9–H22 1.098 1.095 -0.193
C9–H23 1.085 1.089 0.072
O12–H24 1.013 0.966 -1.941
C13–H25 1.049 1.083 1.235
C14–H26 1.110 1.083 -0.773

CC(C)CN=[N+]=[N-]

Energy above the relaxed shape: 0.863 eV

atom,Fx (eV/Å),Fy (eV/Å),Fz (eV/Å),x (Å),y (Å),z (Å)
C1,1.097,-0.171,0.001,-0.198,-0.505,-1.435
C2,-2.731,-1.348,-1.212,-0.095,0.314,-0.101
C3,0.141,-2.917,-0.773,-1.491,0.970,0.122
C4,-0.189,-4.002,-5.844,0.271,-0.548,1.095
N5,-4.099,-2.957,0.464,1.628,-1.168,0.866
N6,3.996,3.865,0.291,2.511,-0.406,0.839
N7,-0.351,-0.561,-0.206,3.392,0.330,0.846
H8,0.626,0.769,0.046,-0.959,-1.328,-1.372
H9,0.145,-0.575,0.744,-0.459,0.171,-2.287
H10,-1.283,0.434,0.176,0.813,-0.971,-1.666
H11,1.468,1.319,-0.158,0.590,1.085,-0.239
H12,-0.128,1.076,1.708,-1.506,1.579,0.961
H13,-0.205,0.359,-0.638,-1.761,1.554,-0.728
H14,0.746,1.163,-0.037,-2.247,0.125,0.232
H15,-0.027,2.513,4.751,0.240,0.028,1.880
H16,0.792,1.031,0.687,-0.444,-1.422,1.066

Bond to hydrogen, length, relaxed length, force on H away from its neighbour:
C1–H8 1.123 1.092 -0.985
C1–H9 1.118 1.090 -0.948
C1–H10 1.137 1.088 -1.355
C2–H11 1.041 1.096 1.965
C3–H12 1.037 1.090 2.016
C3–H13 1.066 1.089 0.757
C3–H14 1.139 1.092 -1.361
C4–H15 0.974 1.093 5.315
C4–H16 1.130 1.089 -1.317

C=C[C@@H](CN)O/C=C/OC(F)(F)F

Energy above the relaxed shape: 1.907 eV

atom,Fx (eV/Å),Fy (eV/Å),Fz (eV/Å),x (Å),y (Å),z (Å)
C1,-2.020,2.400,-0.288,2.266,0.700,-0.650
C2,2.435,-1.255,0.099,1.421,-0.323,-0.767
C3,-2.388,0.612,1.227,0.032,-0.188,-1.202
C4,-0.896,3.054,-1.062,-0.243,-0.691,-2.575
N5,1.233,-0.034,-2.628,-1.681,-0.501,-2.916
O6,-0.018,1.140,0.893,-0.831,-1.105,-0.412
C7,2.263,1.986,3.433,-1.161,-0.659,0.828
C8,-2.233,-2.933,-3.866,-0.591,0.459,1.567
O9,3.687,-0.066,-0.532,-1.175,0.701,2.823
C10,-4.825,5.013,2.309,-0.061,0.765,3.688
F11,2.069,-1.843,-0.505,0.527,-0.311,3.914
F12,-1.484,-2.962,-0.031,0.801,1.878,3.461
F13,1.467,-0.007,-0.626,-0.753,1.089,4.854
H14,0.425,-1.615,0.058,1.893,1.778,-0.745
H15,1.204,-0.462,0.292,3.291,0.633,-0.451
H16,-1.285,1.230,-0.204,1.919,-1.347,-0.659
H17,0.785,-1.840,-0.231,-0.385,0.896,-1.071
H18,0.676,-2.458,-0.172,0.119,-1.649,-2.665
H19,-0.323,-0.260,0.018,0.358,-0.053,-3.245
H20,-0.419,-0.652,0.538,-2.243,-1.136,-2.402
H21,0.139,0.569,2.197,-1.797,-0.767,-3.952
H22,0.112,0.760,-1.421,-1.667,-1.390,1.524
H23,-0.601,-0.379,0.502,0.091,1.212,1.137

Bond to hydrogen, length, relaxed length, force on H away from its neighbour:
C1–H14 1.145 1.083 -1.664
C1–H15 1.046 1.080 1.265
C2–H16 1.144 1.084 -1.680
C3–H17 1.169 1.095 -2.012
C4–H18 1.028 1.097 2.544
C4–H19 1.103 1.090 -0.337
N5–H20 0.992 1.011 0.934
N5–H21 1.076 1.010 -2.271
C7–H22 1.129 1.081 -1.418
C8–H23 1.103 1.078 -0.826

N#Cc1ccc(CC(=O)O/N=C\N)cc1

Energy above the relaxed shape: 5.574 eV

atom,Fx (eV/Å),Fy (eV/Å),Fz (eV/Å),x (Å),y (Å),z (Å)
N1,1.621,-0.292,1.243,3.722,-1.033,3.833
C2,-2.807,1.077,-2.374,2.761,-0.992,3.217
C3,1.441,-2.032,-0.850,1.565,-0.797,2.344
C4,6.450,-7.733,1.847,0.820,0.497,2.400
C5,-9.534,1.851,-8.787,-0.217,0.533,1.750
C6,-1.339,-3.095,1.025,-0.631,-0.516,0.795
C7,-0.099,8.043,1.158,-1.861,-0.551,-0.091
C8,3.110,4.413,4.678,-1.697,-0.676,-1.545
O9,-1.315,-7.527,-5.172,-1.771,-1.743,-1.904
O10,-0.459,-0.062,-0.344,-1.065,0.288,-2.206
N11,-1.269,-3.070,-0.809,-0.776,1.490,-1.389
C12,1.477,6.781,0.840,-0.181,2.145,-2.264
N13,-0.611,-3.149,-0.855,0.143,2.050,-3.561
C14,6.213,-1.474,-1.735,-0.195,-1.823,0.928
C15,-5.804,5.243,2.991,1.293,-1.919,1.428
H16,2.483,4.723,3.278,1.303,1.193,2.844
H17,0.845,-1.100,1.101,-0.788,1.483,1.463
H18,-0.627,-1.945,0.146,-2.196,0.563,0.041
H19,-1.758,-1.731,1.215,-2.575,-1.235,0.146
H20,0.720,-1.376,-1.222,-0.100,3.195,-1.783
H21,0.665,1.369,0.259,0.768,2.634,-4.039
H22,-0.501,0.678,0.685,0.192,1.114,-3.986
H23,-0.506,2.554,1.538,-0.392,-2.770,0.223
H24,1.604,-2.148,0.141,1.681,-2.848,1.584

Bond to hydrogen, length, relaxed length, force on H away from its neighbour:
C4–H16 0.956 1.080 6.212
C5–H17 1.145 1.079 -1.610
C7–H18 1.171 1.085 -1.655
C7–H19 1.017 1.088 2.682
C12–H20 1.158 1.081 -1.705
N13–H21 0.980 1.000 1.114
N13–H22 1.029 1.004 -0.923
C14–H23 1.197 1.082 -2.843
C15–H24 1.019 1.080 2.591